Proton affinities (computed, isolated molecules, 298.15 K, machine-learned potential, ±0.02 eV):

**C#CCC(=O)CCC(=O)CCO**

ion formed: atom, proton affinity (eV)
C#CCC(=O)CCC(=[OH+])CCO: O, 9.331

**CSCN(C)C(=O)CC1CC1**

CSCN(C)C(=[OH+])CC1CC1: O, 9.600
C[SH+]CN(C)C(=O)CC1CC1: S, 8.966

**CN(C)c1ccncc1-c1ccccc1**

CN(C)c1cc[nH+]cc1-c1ccccc1: N, 10.426
C[NH+](C)c1ccncc1-c1ccccc1: N, 9.718

**CSC1CN1C(N)=O**

CSC1CN1C(N)=[OH+]: O, 9.197
C[SH+]C1CN1C(N)=O: S, 8.808